## Geometry and vibrations (calculated, gas phase, Å, at the energy minimum)

### C[C@@H](C#N)CC#N, C5H6N2

Harmonic vibrations (cm^-1): 77, 127, 183, 222, 270, 339, 368, 510, 532, 550, 830, 897, 921, 974, 1080, 1119, 1150, 1256, 1307, 1352, 1384, 1426, 1480, 1507, 1511, 2294, 2301, 3054, 3067, 3076, 3124, 3138, 3149
Zero-point energy: 266.6 kJ/mol
Entropy at 298.15 K (vibrations below 60 cm^-1 counted as 60): 355.4 J/(mol K)
Rotational constants (GHz): 6.830, 1.466, 1.264

13
C[C@@H](C#N)CC#N
H 0.96 -1.36 0.88
C 0.26 0.12 -0.52
N 0.63 0.99 2.81
N -0.93 0.24 -2.85
H -0.49 -1.84 -0.02
H 1.08 -1.86 -0.82
H -0.75 1.93 0.14
C 0.08 0.97 1.80
H -1.56 0.44 0.61
C -0.39 0.19 -1.83
C -0.58 0.91 0.49
C 0.47 -1.33 -0.09
H 1.23 0.61 -0.62

### NCNc1cccc(Cc2ccccc2)c1, C14H16N2

Harmonic vibrations (cm^-1): 10, 21, 43, 68, 96, 177, 192, 227, 243, 279, 320, 370, 402, 410, 446, 468, 490, 521, 555, 566, 610, 628, 652, 707, 714, 731, 775, 790, 829, 845, 859, 877, 884, 902, 926, 936, 980, 987, 998, 1005, 1012, 1019, 1050, 1076, 1096, 1106, 1114, 1170, 1179, 1189, 1198, 1199, 1226, 1228, 1293, 1305, 1336, 1350, 1361, 1364, 1400, 1406, 1468, 1484, 1491, 1507, 1512, 1532, 1549, 1632, 1642, 1652, 1658, 1673, 3042, 3074, 3090, 3123, 3167, 3168, 3170, 3176, 3179, 3185, 3195, 3198, 3207, 3508, 3593, 3600
Zero-point energy: 715.9 kJ/mol
Entropy at 298.15 K (vibrations below 60 cm^-1 counted as 60): 497.5 J/(mol K)
Rotational constants (GHz): 0.749, 0.377, 0.291

32
NCNc1cccc(Cc2ccccc2)c1
H 2.04 0.99 2.20
H -2.75 -1.81 0.29
C -0.07 -2.35 -0.09
H -2.13 3.85 0.36
H -3.23 -2.88 -1.01
C -0.08 -1.16 0.63
C 2.34 -2.41 0.13
H 3.24 -0.78 1.21
C -2.46 -2.18 -0.69
H 3.28 -2.90 -0.07
H -1.76 -0.37 -1.34
N -1.24 -2.95 -0.54
C -0.37 3.80 -0.86
H -1.31 2.12 1.93
H -1.01 -0.65 0.83
C 0.89 3.22 -1.05
H 1.50 3.53 -1.88
H -2.21 -1.36 -2.54
C 1.17 -2.97 -0.34
H 2.31 1.78 -0.34
N -2.45 -1.06 -1.61
C 2.32 -1.22 0.85
H -0.72 4.56 -1.55
C 1.34 2.25 -0.18
H -1.08 -3.63 -1.27
C -0.69 2.43 1.09
C 1.05 0.74 1.82
C 1.11 -0.59 1.10
C 0.56 1.84 0.91
H 0.38 0.66 2.68
C -1.15 3.40 0.21
H 1.19 -3.90 -0.90